Computed enthalpies of homolysis (isolated molecules, 298.15 K, some bonds left out, ±0.5 kcal/mol):

C#CC1(C(N)=O)SCCNCC1(NO)C(C)(C)C

bond	radicals formed	enthalpy of homolysis (kcal/mol)
C-C	[C]#C + CC(C)(C)C1(NO)CNCCS[C]1C(N)=O	102.7
C-C	C#C[C]1SCCNCC1(NO)C(C)(C)C + N[C]=O	59.6
C-N	C#CC1([C]=O)SCCNCC1(NO)C(C)(C)C + amino radical, [NH2]	99.0
C-N	C#CC1(C(N)=O)SCCNC[C]1C(C)(C)C + [NH]O	55.8
N-O	C#CC1(C(N)=O)SCCNCC1([NH])C(C)(C)C + hydroxyl radical, [OH]	59.2
C-C	C#CC1(C(N)=O)SCCNC[C]1NO + tert-butyl radical, C[C](C)C	65.6
C-C	C#CC1(C(N)=O)SCCNCC1(NO)[C](C)C + methyl radical, [CH3]	75.0
N-H	C#CC1(C([NH])=O)SCCNCC1(NO)C(C)(C)C + hydrogen atom, [H]	113.5
C-H	C#CC1(C(N)=O)S[CH]CNCC1(NO)C(C)(C)C + hydrogen atom, [H]	94.3
C-H	C#CC1(C(N)=O)SC[CH]NCC1(NO)C(C)(C)C + hydrogen atom, [H]	90.9
N-H	C#CC1(C(N)=O)SCC[N]CC1(NO)C(C)(C)C + hydrogen atom, [H]	93.5
C-H	C#CC1(C(N)=O)SCCN[CH]C1(NO)C(C)(C)C + hydrogen atom, [H]	91.7
N-H	C#CC1(C(N)=O)SCCNCC1([N]O)C(C)(C)C + hydrogen atom, [H]	81.3
O-H	C#CC1(C(N)=O)SCCNCC1(N[O])C(C)(C)C + hydrogen atom, [H]	71.9
C-H	C#CC1(C(N)=O)SCCNCC1(NO)C([CH2])(C)C + hydrogen atom, [H]	100.5

C#CC1(C)CCC(S(=O)(=O)Nc2cc(C=NO)sn2)O1

bond	radicals formed	enthalpy of homolysis (kcal/mol)
C-C	[C]#C + C[C]1CCC(S(=O)(=O)Nc2cc(C=NO)sn2)O1	120.0
C-C	C#C[C]1CCC(S(=O)(=O)Nc2cc(C=NO)sn2)O1 + methyl radical, [CH3]	78.4
C-S	C#CC1(C)CC[CH]O1 + O=[S](=O)Nc1cc(C=NO)sn1	71.7
N-S	C#CC1(C)CCC([S](=O)=O)O1 + [NH]c1cc(C=NO)sn1	62.7
C-N	C#CC1(C)CCC(S([NH])(=O)=O)O1 + ON=Cc1c[c]ns1	107.8
C-C	C#CC1(C)CCC(S(=O)(=O)Nc2c[c]sn2)O1 + [CH]=NO	117.4
N-O	C#CC1(C)CCC(S(=O)(=O)Nc2cc(C=[N])sn2)O1 + hydroxyl radical, [OH]	66.2
C-H	[C]#CC1(C)CCC(S(=O)(=O)Nc2cc(C=NO)sn2)O1 + hydrogen atom, [H]	133.1
C-H	C#CC1([CH2])CCC(S(=O)(=O)Nc2cc(C=NO)sn2)O1 + hydrogen atom, [H]	105.3
C-H	C#CC1(C)[CH]CC(S(=O)(=O)Nc2cc(C=NO)sn2)O1 + hydrogen atom, [H]	102.1
C-H	C#CC1(C)C[CH]C(S(=O)(=O)Nc2cc(C=NO)sn2)O1 + hydrogen atom, [H]	100.3
C-H	C#CC1(C)CC[C](S(=O)(=O)Nc2cc(C=NO)sn2)O1 + hydrogen atom, [H]	95.0
N-H	C#CC1(C)CCC(S(=O)(=O)[N]c2cc(C=NO)sn2)O1 + hydrogen atom, [H]	98.2
C-H	C#CC1(C)CCC(S(=O)(=O)Nc2[c]c(C=NO)sn2)O1 + hydrogen atom, [H]	119.6
C-H	C#CC1(C)CCC(S(=O)(=O)Nc2cc([C]=NO)sn2)O1 + hydrogen atom, [H]	107.2
O-H	C#CC1(C)CCC(S(=O)(=O)Nc2cc(C=N[O])sn2)O1 + hydrogen atom, [H]	85.9

C#CC1(C)CCCCN1

bond	radicals formed	enthalpy of homolysis (kcal/mol)
C-C	[C]#C + C[C]1CCCCN1	113.1
C-C	C#C[C]1CCCCN1 + methyl radical, [CH3]	69.6
C-H	[C]#CC1(C)CCCCN1 + hydrogen atom, [H]	128.1
C-H	C#CC1([CH2])CCCCN1 + hydrogen atom, [H]	101.5
C-H	C#CC1(C)[CH]CCCN1 + hydrogen atom, [H]	98.5
C-H	C#CC1(C)C[CH]CCN1 + hydrogen atom, [H]	95.7
C-H	C#CC1(C)CC[CH]CN1 + hydrogen atom, [H]	96.6
C-H	C#CC1(C)CCC[CH]N1 + hydrogen atom, [H]	89.4
N-H	C#CC1(C)CCCC[N]1 + hydrogen atom, [H]	93.2

C#CC1(C)CNC(Br)C1

bond	radicals formed	enthalpy of homolysis (kcal/mol)
C-C	[C]#C + C[C]1CNC(Br)C1	120.0
C-C	C#C[C]1CNC(Br)C1 + methyl radical, [CH3]	75.9
C-Br	C#CC1(C)C[CH]NC1 + bromine atom, [Br]	68.0
C-H	[C]#CC1(C)CNC(Br)C1 + hydrogen atom, [H]	133.3
C-H	C#CC1([CH2])CNC(Br)C1 + hydrogen atom, [H]	102.9
C-H	C#CC1(C)[CH]NC(Br)C1 + hydrogen atom, [H]	93.1
N-H	C#CC1(C)C[N]C(Br)C1 + hydrogen atom, [H]	98.2
C-H	C#CC1(C)CN[C](Br)C1 + hydrogen atom, [H]	94.6

C#CC1(CC)CCCN1

bond	radicals formed	enthalpy of homolysis (kcal/mol)
C-C	[C]#C + CC[C]1CCCN1	116.4
C-C	C#C[C]1CCCN1 + ethyl radical, [CH2]C	70.2
C-C	C#CC1([CH2])CCCN1 + methyl radical, [CH3]	90.8
C-H	[C]#CC1(CC)CCCN1 + hydrogen atom, [H]	131.5
C-H	C#CC1([CH]C)CCCN1 + hydrogen atom, [H]	99.9
C-H	C#CC1(C[CH2])CCCN1 + hydrogen atom, [H]	101.4
C-H	C#CC1(CC)[CH]CCN1 + hydrogen atom, [H]	98.4
C-H	C#CC1(CC)C[CH]CN1 + hydrogen atom, [H]	97.5
C-H	C#CC1(CC)CC[CH]N1 + hydrogen atom, [H]	91.4
N-H	C#CC1(CC)CCC[N]1 + hydrogen atom, [H]	94.3